Reaction enthalpies from bond strengths (calculated, isolated molecules, 298.15 K, bond dissociation enthalpies in kcal/mol, ±0.4 kcal/mol)

C=C(C)CC[SiH3] + [H][H] -> C=C(C)C + C[SiH3]: ΔH -13.1 kcal/mol
  broken: C-C in C=C(C)CC[SiH3] 73.3, H-H in [H][H] 104.1
  formed: C-H in C=C(C)C 89.0, C-H in C[SiH3] 101.5